Reaction thermochemistry (computed, gas phase, 298.15 K, from a machine-learned potential, ±0.02 eV):

| reaction | type | reaction enthalpy (eV) |
| --- | --- | --- |
| C[SiH2]CC(=O)O + methane, C → acetic acid, CC(=O)O + C[SiH2]C | exchange of groups with methane | 0.038 |
| C[SiH2]CC(=O)O + methane, C → CC[SiH2]C + formic acid, O=CO | exchange of groups with methane | 0.493 |
| C[SiH2]CC(=O)O + methanol, CO → COC(=O)C[SiH2]C + water, O | esterification with methanol | -0.265 |
| C[SiH2]CC(=O)O + chlorine, ClCl → C[SiH2]C(Cl)C(=O)O + hydrogen chloride, Cl | chlorination of a saturated carbon | -1.028 |
| C[SiH2]CC(=O)O → C[SiH2]C + carbon dioxide, O=C=O | loss of carbon dioxide | -0.356 |
| C[SiH2]CC(=O)O + chlorine, ClCl → O=C(O)C[SiH2]CCl + hydrogen chloride, Cl | chlorination of a saturated carbon | -1.085 |
| C[SiH2]CC(=O)O + methylamine, CN → CNC(=O)C[SiH2]C + water, O | condensation of the acid with methylamine | -0.328 |
| CN(C)CCCCCF + chlorine, ClCl → CN(C)CCCC(Cl)CF + hydrogen chloride, Cl | chlorination of a saturated carbon | -1.343 |
| CN(C)CCCCCF + methane, C → CCCF + CCCN(C)C | exchange of groups with methane | 0.125 |
| CN(C)CCCCCF + chlorine, ClCl → CN(C)C(Cl)CCCCF + hydrogen chloride, Cl | chlorination of a saturated carbon | -1.587 |
| CN(C)CCCCCF + methane, C → CCCCCF + trimethylamine, CN(C)C | exchange of groups with methane | 0.161 |